Computed vibrations (isolated molecules, harmonic)

NCc1nnc(N)o1, C3H6N4O:

Vibrational wavenumbers, cm⁻¹: 63, 160, 180, 246, 282, 345, 356, 488, 614, 653, 696, 742, 769, 913, 933, 982, 998, 1048, 1144, 1152, 1199, 1236, 1388, 1397, 1464, 1491, 1612, 1640, 1682, 1704, 3054, 3093, 3510, 3579, 3586, 3688
Zero-point energy: 288 kJ/mol
Entropy at 298.15 K (vibrations below 60 cm^-1 counted as 60): 359.5 J/(mol K)
Rotational constants (GHz): 6.913, 1.299, 1.108

c1ccc(CCCc2cccnc2)cc1, C14H15N:

Vibrational wavenumbers, cm⁻¹: 21, 30, 58, 69, 103, 199, 213, 300, 349, 368, 406, 413, 414, 486, 495, 554, 603, 628, 636, 711, 728, 749, 760, 795, 813, 845, 862, 888, 930, 949, 968, 989, 998, 1004, 1005, 1019, 1020, 1045, 1051, 1061, 1079, 1107, 1134, 1169, 1175, 1188, 1200, 1215, 1232, 1250, 1271, 1299, 1326, 1350, 1364, 1375, 1388, 1392, 1458, 1484, 1489, 1494, 1497, 1516, 1534, 1620, 1632, 1641, 1654, 3031, 3036, 3041, 3072, 3084, 3088, 3158, 3166, 3170, 3172, 3176, 3185, 3194, 3204, 3207
Zero-point energy: 670 kJ/mol
Entropy at 298.15 K (vibrations below 60 cm^-1 counted as 60): 470.3 J/(mol K)
Rotational constants (GHz): 1.259, 0.359, 0.305

CS/C=C/[C@@H](C=O)C(C)=O, C7H10O2S:

Vibrational wavenumbers, cm⁻¹: 18, 36, 51, 83, 118, 132, 161, 177, 203, 223, 319, 321, 361, 438, 502, 585, 616, 736, 802, 826, 879, 958, 970, 981, 995, 1009, 1031, 1100, 1116, 1176, 1215, 1299, 1311, 1330, 1361, 1396, 1404, 1471, 1477, 1483, 1492, 1654, 1764, 1782, 2981, 3041, 3051, 3091, 3112, 3140, 3143, 3155, 3166, 3167
Zero-point energy: 409 kJ/mol
Entropy at 298.15 K (vibrations below 60 cm^-1 counted as 60): 469.7 J/(mol K)
Rotational constants (GHz): 1.681, 0.533, 0.454